Computed proton affinities (isolated molecules, 298.15 K, from a machine-learned potential, ±0.02 eV):

**CP(C)CSSCC(C)(C)C**

| ion formed | atom | proton affinity (eV) |
| --- | --- | --- |
| C[PH+](C)CSSCC(C)(C)C | P | 10.006 |
| CP(C)CS[SH+]CC(C)(C)C | S | 8.862 |
| CP(C)C[SH+]SCC(C)(C)C | S | 8.732 |

**ON=Cc1ccc(Cc2ccnc(NO)c2)cc1**

| ion formed | atom | proton affinity (eV) |
| --- | --- | --- |
| ON=Cc1ccc(Cc2cc[nH+]c(NO)c2)cc1 | N | 10.010 |
| ON=Cc1ccc(Cc2ccnc([NH2+]O)c2)cc1 | N | 9.219 |
| ONc1cc(Cc2ccc(C=[NH+]O)cc2)ccn1 | N | 9.143 |
| ONc1cc(Cc2ccc(C=N[OH2+])cc2)ccn1 | O | 7.975 |

**C#CCNC(=O)c1cccc(C(N)=O)c1**

| ion formed | atom | proton affinity (eV) |
| --- | --- | --- |
| C#CCNC(=[OH+])c1cccc(C(N)=O)c1 | O | 9.333 |
| C#CCNC(=O)c1cccc(C(N)=[OH+])c1 | O | 9.203 |

**N#CC1SSCC1F**

| ion formed | atom | proton affinity (eV) |
| --- | --- | --- |
| [NH+]#CC1SSCC1F | N | 8.093 |
| N#CC1S[SH+]CC1F | S | 8.007 |
| N#CC1[SH+]SCC1F | S | 7.890 |

**C=CN1CCC([N+](=O)[O-])CC1=O**

| ion formed | atom | proton affinity (eV) |
| --- | --- | --- |
| C=CN1CCC([N+](=O)[O-])CC1=[OH+] | O | 9.126 |

**CC(=S)C(N)=O**

| ion formed | atom | proton affinity (eV) |
| --- | --- | --- |
| CC(=S)C(N)=[OH+] | O | 8.882 |
| CC(=[SH+])C(N)=O | S | 8.442 |

**CC(C)COC(=O)C(O)O**

| ion formed | atom | proton affinity (eV) |
| --- | --- | --- |
| CC(C)COC(=[OH+])C(O)O | O | 8.670 |
| CC(C)C[OH+]C(=O)C(O)O | O | 7.953 |